Enthalpies of isomers (calculated, isolated molecules, 298.15 K)

C8H15F2N3O2S (±0.011 eV)

{"isomer": "N[C@H](O)[C@@]1(N)C[C@H]2SCN[C@@H](C(F)F)[C@H]2O1", "enthalpy_above_the_lowest_of_these_ev": 0.000}
{"isomer": "N[C@H](O)[C@]1(N)C[C@H]2SCN[C@H](C(F)F)[C@H]2O1", "enthalpy_above_the_lowest_of_these_ev": 0.085}
{"isomer": "N[C@H](O)[C@]1(N)C[C@@H]2SCN[C@H](C(F)F)[C@H]2O1", "enthalpy_above_the_lowest_of_these_ev": 0.144}
{"isomer": "N[C@H](O)[C@]1(N)C[C@@H]2SCN[C@@H](C(F)F)[C@H]2O1", "enthalpy_above_the_lowest_of_these_ev": 0.281}

C7H7F3N2S (±0.02 eV)

{"isomer": "FC(F)(F)[C@H]1CCCc2nsnc21", "enthalpy_above_the_lowest_of_these_ev": 0.000}
{"isomer": "NCc1cc(C(F)(F)F)cc(S)n1", "enthalpy_above_the_lowest_of_these_ev": 0.362}
{"isomer": "NCc1cc(S)cc(C(F)(F)F)n1", "enthalpy_above_the_lowest_of_these_ev": 0.401}
{"isomer": "FC(F)(F)[C@H]1CCSc2[nH]ncc21", "enthalpy_above_the_lowest_of_these_ev": 0.583}

C6H9NO5S (±0.01 eV)

{"isomer": "COC(=O)[C@H]1OCS[C@]1(N)C(=O)O", "enthalpy_above_the_lowest_of_these_ev": 0.000}
{"isomer": "COC(=O)[C@H]1OCS[C@@]1(N)C(=O)O", "enthalpy_above_the_lowest_of_these_ev": 0.066}

C7H8F2O2 (±0.009 eV)

{"isomer": "CC(=O)[C@H](C=O)/C=C/C(F)F", "enthalpy_above_the_lowest_of_these_ev": 0.000}
{"isomer": "CC(=O)[C@H](C=O)/C=C\\C(F)F", "enthalpy_above_the_lowest_of_these_ev": 0.078}

C7H12OS (±0.008 eV)

{"isomer": "CC(=O)C[C@H]1CC[C@H]1S", "enthalpy_above_the_lowest_of_these_ev": 0.000}
{"isomer": "CC(=O)C[C@H]1CC[C@@H]1S", "enthalpy_above_the_lowest_of_these_ev": 0.001}

C15H23NO4S2 (±0.014 eV)

{"isomer": "CS[C@H](O[C@@H]1CC[C@H](C(C)C)CS1)c1c(CO)noc1C=O", "enthalpy_above_the_lowest_of_these_ev": 0.000}
{"isomer": "CS[C@H](O[C@@H]1CC[C@@H](C(C)C)CS1)c1c(CO)noc1C=O", "enthalpy_above_the_lowest_of_these_ev": 0.164}
{"isomer": "CS[C@H](O[C@H]1CC[C@@H](C(C)C)CS1)c1c(CO)noc1C=O", "enthalpy_above_the_lowest_of_these_ev": 0.182}
{"isomer": "CS[C@H](O[C@H]1CC[C@H](C(C)C)CS1)c1c(CO)noc1C=O", "enthalpy_above_the_lowest_of_these_ev": 0.228}

C12H15NO5 (±0.012 eV)

{"isomer": "C#C[C@H]1C[C@@](NC(C)=O)(C(=O)CCOC(C)=O)O1", "enthalpy_above_the_lowest_of_these_ev": 0.000}
{"isomer": "C#C[C@H]1C[C@](NC(C)=O)(C(=O)CCOC(C)=O)O1", "enthalpy_above_the_lowest_of_these_ev": 0.155}

C13H23N (±0.01 eV)

{"isomer": "C1CC[C@H]2[C@H](C1)CC[C@H]1CNCC[C@@H]12", "enthalpy_above_the_lowest_of_these_ev": 0.000}
{"isomer": "C1CC[C@H]2[C@H](C1)CC[C@H]1CNCC[C@H]12", "enthalpy_above_the_lowest_of_these_ev": 0.071}
{"isomer": "C1CC[C@H]2[C@@H](C1)CC[C@H]1CNCC[C@H]12", "enthalpy_above_the_lowest_of_these_ev": 0.331}
{"isomer": "C1CC[C@H]2[C@H](C1)CC[C@@H]1CNCC[C@H]12", "enthalpy_above_the_lowest_of_these_ev": 0.546}